Distorted molecules: computed positions (Å), displacements from the relaxed shape (Å), forces (eV/Å, ±0.009) and work on the way back, half of force times distance (eV); atoms in the order of the SMILES, hydrogens last

## CC#C/C=C\C=C/[Si](C)(C)C

| atom | x (Å) | y (Å) | z (Å) | dx (Å) | dy (Å) | dz (Å) | Fx (eV/Å) | Fy (eV/Å) | Fz (eV/Å) | work (eV) |
| --- | --- | --- | --- | --- | --- | --- | --- | --- | --- | --- |
| C1 | -0.305 | -1.799 | -5.359 | 0.000 | 0.000 | 0.000 | 0.005 | 0.016 | 0.072 | 0.000 |
| C2 | -0.746 | -1.079 | -4.169 | 0.000 | 0.000 | 0.000 | -2.424 | 3.971 | 6.519 | 0.000 |
| C3 | -1.145 | -0.421 | -3.083 | -0.036 | 0.061 | 0.099 | 4.212 | -6.884 | -11.311 | 0.846 |
| C4 | -1.560 | 0.230 | -2.036 | 0.000 | 0.000 | 0.000 | -1.828 | 2.590 | 3.834 | 0.000 |
| C5 | -0.910 | 0.258 | -0.853 | 0.000 | 0.000 | 0.000 | 0.239 | 0.120 | 0.740 | 0.000 |
| C6 | 0.335 | -0.436 | -0.593 | 0.000 | 0.000 | 0.000 | -0.145 | 0.040 | -0.122 | 0.000 |
| C7 | 0.997 | -0.418 | 0.583 | 0.000 | 0.000 | 0.000 | 0.037 | 0.005 | 0.068 | 0.000 |
| Si8 | 0.527 | 0.471 | 2.161 | 0.000 | 0.000 | 0.000 | -0.019 | -0.009 | 0.000 | 0.000 |
| C9 | 1.858 | 0.094 | 3.414 | 0.000 | 0.000 | 0.000 | 0.018 | -0.006 | 0.011 | 0.000 |
| C10 | -1.116 | -0.147 | 2.806 | 0.000 | 0.000 | 0.000 | -0.019 | 0.029 | 0.006 | 0.000 |
| C11 | 0.447 | 2.319 | 1.887 | 0.000 | 0.000 | 0.000 | 0.020 | 0.018 | -0.001 | 0.000 |
| H12 | 0.610 | -2.352 | -5.158 | 0.000 | 0.000 | 0.000 | 0.024 | -0.010 | 0.006 | 0.000 |
| H13 | -1.066 | -2.507 | -5.683 | 0.000 | 0.000 | 0.000 | -0.036 | -0.021 | -0.012 | 0.000 |
| H14 | -0.114 | -1.108 | -6.178 | 0.000 | 0.000 | 0.000 | 0.003 | 0.029 | -0.027 | 0.000 |
| H15 | -2.486 | 0.780 | -2.140 | 0.000 | 0.000 | 0.000 | -0.102 | 0.126 | 0.168 | 0.000 |
| H16 | -1.351 | 0.836 | -0.052 | 0.000 | 0.000 | 0.000 | 0.022 | 0.003 | 0.040 | 0.000 |
| H17 | 0.732 | -1.003 | -1.430 | 0.000 | 0.000 | 0.000 | -0.002 | 0.012 | 0.017 | 0.000 |
| H18 | 1.918 | -0.995 | 0.608 | 0.000 | 0.000 | 0.000 | 0.000 | 0.001 | 0.003 | 0.000 |
| H19 | 1.648 | 0.583 | 4.367 | 0.000 | 0.000 | 0.000 | 0.002 | -0.003 | -0.007 | 0.000 |
| H20 | 1.934 | -0.978 | 3.599 | 0.000 | 0.000 | 0.000 | -0.005 | 0.008 | -0.003 | 0.000 |
| H21 | 2.833 | 0.443 | 3.069 | 0.000 | 0.000 | 0.000 | -0.003 | 0.000 | 0.003 | 0.000 |
| H22 | -1.088 | -1.224 | 2.970 | 0.000 | 0.000 | 0.000 | 0.006 | -0.022 | 0.005 | 0.000 |
| H23 | -1.359 | 0.331 | 3.757 | 0.000 | 0.000 | 0.000 | 0.007 | -0.003 | -0.010 | 0.000 |
| H24 | -1.932 | 0.059 | 2.112 | 0.000 | 0.000 | 0.000 | 0.007 | -0.002 | 0.001 | 0.000 |
| H25 | 0.235 | 2.836 | 2.824 | 0.000 | 0.000 | 0.000 | -0.004 | -0.002 | -0.001 | 0.000 |
| H26 | 1.397 | 2.694 | 1.504 | 0.000 | 0.000 | 0.000 | -0.011 | -0.006 | 0.006 | 0.000 |
| H27 | -0.328 | 2.594 | 1.171 | 0.000 | 0.000 | 0.000 | -0.001 | -0.001 | -0.003 | 0.000 |

Sum of the work: 0.846 eV. Energy above the relaxed shape: 0.874 eV

## CC(=O)CC[C@H](CO)c1ccc([N+](=O)[O-])cc1

| atom | x (Å) | y (Å) | z (Å) | dx (Å) | dy (Å) | dz (Å) | Fx (eV/Å) | Fy (eV/Å) | Fz (eV/Å) | work (eV) |
| --- | --- | --- | --- | --- | --- | --- | --- | --- | --- | --- |
| C1 | 3.590 | 0.644 | -2.300 | -0.042 | -0.032 | -0.063 | 0.579 | 1.313 | 0.861 | 0.060 |
| C2 | 2.988 | -0.204 | -1.282 | -0.020 | 0.018 | -0.078 | -1.986 | 2.950 | 1.886 | 0.027 |
| O3 | 3.251 | -1.331 | -1.172 | -0.049 | 0.067 | -0.038 | 1.531 | -5.254 | -0.132 | 0.211 |
| C4 | 2.015 | 0.396 | -0.259 | -0.001 | -0.038 | 0.010 | -0.355 | 1.189 | -1.131 | 0.028 |
| C5 | 1.582 | -0.505 | 0.998 | 0.001 | -0.094 | 0.066 | -1.401 | 3.408 | -3.013 | 0.260 |
| C6 | 0.223 | -1.192 | 0.745 | -0.029 | -0.036 | -0.030 | 0.902 | 0.413 | 3.338 | 0.071 |
| C7 | 0.318 | -2.032 | -0.441 | 0.052 | 0.054 | 0.006 | -3.758 | -5.362 | 2.576 | 0.235 |
| O8 | 1.195 | -3.129 | -0.323 | -0.021 | -0.015 | -0.006 | 2.060 | 1.255 | -0.554 | 0.029 |
| C9 | -1.019 | -0.271 | 0.735 | -0.043 | -0.004 | -0.029 | 1.668 | 1.234 | 0.190 | 0.041 |
| C10 | -2.314 | -0.879 | 0.710 | -0.072 | -0.011 | -0.030 | 4.118 | 0.039 | 0.154 | 0.151 |
| C11 | -3.392 | -0.116 | 0.743 | 0.013 | 0.000 | 0.003 | -3.524 | 0.254 | -0.344 | 0.023 |
| C12 | -3.362 | 1.257 | 0.738 | -0.064 | -0.010 | -0.024 | 3.722 | 3.075 | 0.145 | 0.136 |
| N13 | -4.535 | 2.114 | 0.734 | -0.016 | 0.037 | -0.017 | 0.077 | -1.368 | -0.249 | 0.024 |
| O14 | -4.379 | 3.331 | 0.700 | 0.014 | 0.038 | -0.018 | -0.747 | -0.707 | 0.104 | 0.020 |
| O15 | -5.574 | 1.455 | 0.729 | 0.016 | -0.033 | -0.043 | -0.611 | 1.302 | 0.070 | 0.028 |
| C16 | -2.122 | 1.976 | 0.760 | -0.052 | 0.073 | -0.044 | 1.720 | -8.194 | 0.020 | 0.344 |
| C17 | -0.830 | 1.159 | 0.791 | 0.087 | 0.032 | -0.018 | -8.409 | -2.315 | -0.515 | 0.398 |
| H18 | 2.871 | 1.299 | -2.712 | 0.003 | 0.039 | 0.037 | -0.857 | 0.414 | -0.993 | 0.012 |
| H19 | 4.153 | 0.059 | -2.973 | -0.044 | -0.026 | -0.022 | 0.390 | -0.440 | -0.962 | -0.008 |
| H20 | 4.246 | 1.351 | -1.791 | -0.052 | -0.030 | -0.050 | 0.312 | -0.131 | 0.092 | 0.008 |
| H21 | 1.165 | 0.748 | -0.956 | 0.001 | 0.020 | -0.065 | 0.786 | -0.476 | 1.403 | 0.050 |
| H22 | 2.528 | 1.341 | 0.040 | 0.063 | -0.035 | -0.017 | -0.565 | -0.443 | 0.157 | 0.011 |
| H23 | 1.563 | 0.215 | 1.787 | 0.038 | -0.007 | -0.030 | -0.445 | 0.260 | 0.843 | 0.022 |
| H24 | 2.387 | -1.111 | 1.195 | 0.031 | 0.040 | 0.062 | 1.454 | -2.024 | 0.348 | 0.007 |
| H25 | 0.183 | -1.876 | 1.664 | 0.027 | -0.058 | 0.024 | -0.583 | 0.596 | -1.257 | 0.040 |
| H26 | 0.383 | -1.554 | -1.297 | -0.049 | -0.053 | 0.064 | 0.896 | 2.610 | -4.126 | 0.223 |
| H27 | -0.699 | -2.577 | -0.537 | 0.004 | -0.010 | 0.018 | 1.196 | 0.922 | 0.041 | 0.002 |
| H28 | 2.075 | -2.733 | -0.582 | -0.005 | 0.001 | -0.066 | -1.018 | -0.922 | 0.506 | 0.015 |
| H29 | -2.314 | -1.951 | 0.718 | 0.006 | -0.004 | -0.020 | -0.426 | -0.275 | -0.042 | 0.000 |
| H30 | -4.355 | -0.593 | 0.703 | 0.025 | -0.016 | -0.024 | -0.277 | 0.032 | 0.139 | 0.005 |
| H31 | -2.035 | 2.944 | 0.836 | -0.007 | -0.036 | 0.002 | 0.015 | 4.978 | 0.217 | 0.089 |
| H32 | 0.027 | 1.652 | 0.863 | -0.009 | 0.019 | 0.002 | 3.534 | 1.665 | 0.229 | 0.000 |

Sum of the work: 2.564 eV. Energy above the relaxed shape: 2.553 eV

## C=CC/C=N/O

| atom | x (Å) | y (Å) | z (Å) | dx (Å) | dy (Å) | dz (Å) | Fx (eV/Å) | Fy (eV/Å) | Fz (eV/Å) | work (eV) |
| --- | --- | --- | --- | --- | --- | --- | --- | --- | --- | --- |
| C1 | -0.540 | -1.102 | -2.139 | 0.030 | -0.002 | -0.011 | -2.090 | -0.941 | -0.168 | 0.029 |
| C2 | -0.784 | -0.346 | -1.103 | 0.010 | -0.024 | -0.033 | -0.702 | 1.618 | 2.373 | 0.062 |
| C3 | 0.232 | 0.603 | -0.450 | -0.002 | 0.019 | 0.007 | 0.128 | -0.817 | -0.071 | 0.008 |
| C4 | 0.559 | 0.153 | 0.971 | 0.014 | -0.026 | 0.023 | -0.804 | 1.428 | -1.233 | 0.038 |
| N5 | 0.290 | 0.976 | 1.904 | 0.010 | -0.002 | 0.001 | 0.034 | -0.009 | 0.238 | 0.000 |
| O6 | 0.634 | 0.438 | 3.143 | 0.001 | 0.030 | 0.006 | 0.777 | -2.113 | -1.351 | 0.035 |
| H7 | 0.353 | -1.102 | -2.642 | -0.041 | 0.011 | -0.022 | 2.071 | 0.034 | -1.025 | 0.031 |
| H8 | -1.326 | -1.742 | -2.523 | 0.017 | -0.004 | 0.009 | 0.121 | -0.011 | -0.030 | -0.001 |
| H9 | -1.782 | -0.360 | -0.589 | -0.013 | -0.029 | 0.005 | 1.011 | -0.097 | -0.649 | 0.007 |
| H10 | 1.165 | 0.554 | -1.045 | 0.018 | 0.006 | 0.009 | -0.401 | 0.209 | 0.217 | 0.002 |
| H11 | -0.145 | 1.638 | -0.419 | -0.021 | 0.024 | 0.020 | 0.184 | -0.437 | -0.004 | 0.007 |
| H12 | 0.971 | -0.812 | 1.133 | -0.007 | -0.013 | -0.017 | 0.360 | -0.754 | 0.308 | -0.001 |
| H13 | 0.416 | 1.074 | 3.768 | 0.027 | -0.022 | 0.009 | -0.687 | 1.890 | 1.397 | 0.024 |

Sum of the work: 0.242 eV. Energy above the relaxed shape: 0.238 eV

## COC(=O)Cc1cccc(C(=O)N=[N+]=[N-])c1

| atom | x (Å) | y (Å) | z (Å) | dx (Å) | dy (Å) | dz (Å) | Fx (eV/Å) | Fy (eV/Å) | Fz (eV/Å) | work (eV) |
| --- | --- | --- | --- | --- | --- | --- | --- | --- | --- | --- |
| C1 | -2.358 | -1.980 | -2.835 | 0.000 | 0.000 | 0.000 | -0.026 | -0.036 | -0.031 | 0.000 |
| O2 | -1.552 | -0.834 | -2.535 | 0.000 | 0.000 | 0.000 | 0.016 | 0.047 | 0.029 | 0.000 |
| C3 | -2.143 | 0.064 | -1.734 | 0.000 | 0.000 | 0.000 | -0.034 | -0.054 | -0.022 | 0.000 |
| O4 | -3.267 | -0.048 | -1.316 | 0.000 | 0.000 | 0.000 | 0.031 | 0.019 | 0.009 | 0.000 |
| C5 | -1.206 | 1.195 | -1.386 | 0.000 | 0.000 | 0.000 | 0.003 | 0.018 | 0.031 | 0.000 |
| C6 | -0.512 | 0.897 | -0.078 | 0.000 | 0.000 | 0.000 | 0.047 | -0.006 | -0.073 | 0.000 |
| C7 | -1.248 | 0.831 | 1.108 | 0.000 | 0.000 | 0.000 | -0.007 | 0.000 | 0.059 | 0.000 |
| C8 | -0.622 | 0.539 | 2.313 | 0.000 | 0.000 | 0.000 | 0.024 | -0.001 | -0.012 | 0.000 |
| C9 | 0.748 | 0.305 | 2.351 | 0.000 | 0.000 | 0.000 | 0.036 | -0.014 | 0.020 | 0.000 |
| C10 | 1.486 | 0.367 | 1.172 | 0.000 | 0.000 | 0.000 | 0.082 | -0.005 | -0.072 | 0.000 |
| C11 | 2.947 | 0.125 | 1.143 | 0.000 | 0.000 | 0.000 | -2.606 | 0.865 | -2.280 | 0.000 |
| O12 | 3.630 | 0.184 | 0.149 | 0.000 | 0.000 | 0.000 | -0.085 | -0.160 | 0.972 | 0.000 |
| N13 | 3.473 | -0.192 | 2.430 | 0.000 | 0.000 | 0.000 | -25.675 | 4.448 | 0.821 | 0.000 |
| N14 | 4.483 | -0.362 | 2.372 | -0.220 | 0.042 | -0.012 | 38.023 | -7.032 | 1.295 | 4.338 |
| N15 | 5.805 | -0.612 | 2.439 | 0.000 | 0.000 | 0.000 | -9.747 | 1.882 | -0.705 | 0.000 |
| C16 | 0.855 | 0.661 | -0.037 | 0.000 | 0.000 | 0.000 | -0.067 | 0.023 | -0.075 | 0.000 |
| H17 | -1.752 | -2.597 | -3.488 | 0.000 | 0.000 | 0.000 | -0.006 | 0.007 | 0.010 | 0.000 |
| H18 | -2.606 | -2.513 | -1.921 | 0.000 | 0.000 | 0.000 | 0.000 | 0.008 | -0.007 | 0.000 |
| H19 | -3.275 | -1.676 | -3.333 | 0.000 | 0.000 | 0.000 | 0.017 | -0.002 | 0.012 | 0.000 |
| H20 | -1.808 | 2.098 | -1.296 | 0.000 | 0.000 | 0.000 | 0.009 | -0.009 | 0.001 | 0.000 |
| H21 | -0.474 | 1.324 | -2.178 | 0.000 | 0.000 | 0.000 | 0.008 | 0.004 | -0.008 | 0.000 |
| H22 | -2.316 | 1.000 | 1.078 | 0.000 | 0.000 | 0.000 | 0.001 | 0.000 | -0.004 | 0.000 |
| H23 | -1.202 | 0.493 | 3.223 | 0.000 | 0.000 | 0.000 | -0.004 | -0.003 | 0.013 | 0.000 |
| H24 | 1.242 | 0.076 | 3.284 | 0.000 | 0.000 | 0.000 | -0.026 | 0.007 | 0.016 | 0.000 |
| H25 | 1.452 | 0.699 | -0.939 | 0.000 | 0.000 | 0.000 | -0.016 | -0.001 | 0.004 | 0.000 |

Sum of the work: 4.338 eV. Energy above the relaxed shape: 3.980 eV